## Reaction enthalpies from bond strengths, calculated (gas phase, 298.15 K, bond dissociation enthalpies in kcal/mol, ±0.5 kcal/mol)

CCCC=CC(=O)CO + chloromethane, CCl -> CC(=O)CO + CCCC=CCl; broken C-C in CCCC=CC(=O)CO 100.0, C-Cl in chloromethane, CCl 83.6; formed C-C in CC(=O)CO 87.5, C-Cl in CCCC=CCl 95.7; ΔH 183.6 - 183.2 = 0.4 kcal/mol

CPCCl + hydrogen fluoride, F -> CPF + chloromethane, CCl; broken P-C in CPCCl 70.1, F-H in hydrogen fluoride, F 136.3; formed P-F in CPF 116.7, C-H in chloromethane, CCl 99.1; ΔH 206.4 - 215.8 = -9.4 kcal/mol

NC(=O)c1cc(O)on1 + chloromethane, CCl -> acetamide, CC(N)=O + Oc1cc(Cl)no1; broken C-C in NC(=O)c1cc(O)on1 105.2, C-Cl in chloromethane, CCl 83.6; formed C-C in acetamide, CC(N)=O 87.7, C-Cl in Oc1cc(Cl)no1 97.5; ΔH 188.8 - 185.2 = 3.6 kcal/mol